Computed torsional profiles (gas phase, the rest relaxed at each angle, atoms numbered as in the SMILES, hydrogens last, machine-learned potential, ±0.1 kcal/mol)

O=c1ccoc([C@@H]2CO2)c1

O5-C6-C7-C8 angle (degrees)	energy (kcal/mol)
-120	0.0
-60	2.9
0	0.8
60	1.7
120	2.6
180	1.9

C=C/C=C/O

C1-C2-C3-C4 angle (degrees)	energy (kcal/mol)
-120	5.5
-60	3.8
0	3.7
60	3.8
120	5.5
180	0.0

S=CCBr

S1-C2-C3-Br4 angle (degrees)	energy (kcal/mol)
-120	0.0
-60	3.4
0	2.0
60	3.4
120	0.0
180	1.6

CS/C=C/CCl

C1-S2-C3-C4 angle (degrees)	energy (kcal/mol)
-120	2.0
-60	3.9
0	0.0
60	3.9
120	2.0
180	1.5